Calculated positions (Å), a relaxed molecule. Atoms in no particular order

17
C4H8ClNO3
C 0.127 0.002 1.582
H 1.050 -1.889 0.004
Cl -0.757 2.994 2.102
C 0.597 -1.019 -0.478
H -0.215 2.021 0.041
H 0.736 -0.767 2.057
C 0.378 2.236 0.926
O 0.683 -2.005 -2.629
H -0.730 0.267 2.198
H 1.388 -0.307 -0.713
H -1.862 -0.856 -1.164
N -1.340 -1.262 -1.917
O 0.989 1.107 1.438
O -0.387 -0.438 0.363
H -1.795 -1.572 -2.755
C -0.015 -1.481 -1.785
H 1.152 2.967 0.730

Bonds of each atom but hydrogen, with their lengths:
C1: H6 1.090, H9 1.088, O13 1.409, O14 1.394
Cl3: C7 1.802
C4: H2 1.093, H10 1.090, O14 1.419, C16 1.515
C7: Cl3 1.802, H5 1.087, O13 1.382, H17 1.083
O8: C16 1.214
N12: H11 1.002, H15 1.003, C16 1.349
O13: C1 1.409, C7 1.382
O14: C1 1.394, C4 1.419
C16: C4 1.515, O8 1.214, N12 1.349

Double bond: O8=C16

SMILES: NC(=O)COCOCCl

Atoms in the order of the SMILES: N12, C16, O8, C4, O14, C1, O13, C7, Cl3